Interaction energies (calculated, gas phase, molecules kept rigid in the shapes that they have in contact, zero with the same shapes far apart, ±0.4 kJ/mol)

C=NCC=O and ethane, CC, C···C:

| distance (Å) | energy (kJ/mol) |
| --- | --- |
| 3.09 | -5.1 |
| 3.29 | -9.1 |
| 3.49 | -10.0 |
| 3.69 | -9.5 |
| 3.89 | -8.3 |
| 4.19 | -6.5 |
| 4.49 | -4.8 |
| 4.99 | -2.8 |
| 5.49 | -1.7 |
| 6.49 | -0.6 |
| 7.49 | -0.3 |
| 9.49 | -0.1 |

ethanol, CCO and OC=O, O···H:

| distance (Å) | energy (kJ/mol) |
| --- | --- |
| 1.34 | -15.6 |
| 1.54 | -44.4 |
| 1.74 | -50.5 |
| 1.94 | -47.2 |
| 2.14 | -40.9 |
| 2.44 | -30.7 |
| 2.74 | -22.3 |
| 3.24 | -12.9 |
| 3.74 | -7.7 |
| 4.74 | -3.1 |
| 5.74 | -1.4 |
| 7.74 | -0.4 |

O=CCCBr and fluorobenzene, Fc1ccccc1, C···C:

| distance (Å) | energy (kJ/mol) |
| --- | --- |
| 3.01 | -9.7 |
| 3.21 | -18.1 |
| 3.41 | -20.1 |
| 3.61 | -19.0 |
| 3.81 | -16.7 |
| 4.11 | -13.0 |
| 4.41 | -9.9 |
| 4.91 | -6.2 |
| 5.41 | -3.9 |
| 6.41 | -1.8 |
| 7.41 | -0.9 |
| 9.41 | -0.3 |

CNC(=O)CCl and acetone, CC(C)=O, Cl···C:

| distance (Å) | energy (kJ/mol) |
| --- | --- |
| 3.26 | -21.4 |
| 3.46 | -27.3 |
| 3.66 | -28.8 |
| 3.86 | -27.8 |
| 4.06 | -25.6 |
| 4.36 | -21.5 |
| 4.66 | -17.5 |
| 5.16 | -12.1 |
| 5.66 | -8.5 |
| 6.66 | -4.5 |
| 7.66 | -2.6 |
| 9.66 | -1.1 |

N[C@@H](O)C[SiH3] and aniline, Nc1ccccc1, Si···C:

| distance (Å) | energy (kJ/mol) |
| --- | --- |
| 3.42 | -16.4 |
| 3.62 | -28.2 |
| 3.82 | -31.0 |
| 4.02 | -29.3 |
| 4.22 | -25.9 |
| 4.52 | -20.1 |
| 4.82 | -15.1 |
| 5.32 | -9.1 |
| 5.82 | -5.6 |
| 6.82 | -2.2 |
| 7.82 | -1.0 |
| 9.82 | -0.3 |

C#C[C@@H](O)C=C and acetonitrile, CC#N, O···C:

| distance (Å) | energy (kJ/mol) |
| --- | --- |
| 2.82 | -10.2 |
| 3.02 | -17.1 |
| 3.22 | -18.8 |
| 3.42 | -17.8 |
| 3.62 | -15.9 |
| 3.92 | -12.6 |
| 4.22 | -9.8 |
| 4.72 | -6.4 |
| 5.22 | -4.3 |
| 6.22 | -2.1 |
| 7.22 | -1.2 |
| 9.22 | -0.5 |